Calculated electron affinities of radicals (isolated molecules, 298.15 K, ±0.5 kcal/mol)

radical                 anion                    electron affinity (kcal/mol)
[S]c1cncc(Cc2ccccc2)c1  [S-]c1cncc(Cc2ccccc2)c1  61.2
[S]c1cncc(S)c1          [S-]c1cncc(S)c1          64.3
[S]c1cncc(Cl)c1         [S-]c1cncc(Cl)c1         66.7
[C]#Cc1ccncc1Br         [C-]#Cc1ccncc1Br         88.0